Bond strengths, computed (isolated molecules, 298.15 K, ±1.9 kJ/mol):

NC=NO

bond	radicals formed	bond dissociation enthalpy (kJ/mol)
C-H	N[C]=NO + hydrogen atom, [H]	457.0
C-N	amino radical, [NH2] + [CH]=NO	432.7
O-H	NC=N[O] + hydrogen atom, [H]	377.8
N-H	[NH]C=NO + hydrogen atom, [H]	377.0
N-O	[N]=CN + hydroxyl radical, [OH]	276.2

C=COC(C=C)CO

bond	radicals formed	bond dissociation enthalpy (kJ/mol)
C-H	[CH]=COC(C=C)CO + hydrogen atom, [H]	477.6
C-H	[CH]=CC(CO)OC=C + hydrogen atom, [H]	467.4
C-H	C=[C]C(CO)OC=C + hydrogen atom, [H]	459.9
C-H	C=[C]OC(C=C)CO + hydrogen atom, [H]	457.8
O-H	C=COC(C=C)C[O] + hydrogen atom, [H]	448.1
C-O	vinyl radical, [CH]=C + C=CC([O])CO	422.6
C-C	C=CO[CH]CO + vinyl radical, [CH]=C	413.9
C-O	[CH2]C(C=C)OC=C + hydroxyl radical, [OH]	404.8
C-H	C=COC([CH]O)C=C + hydrogen atom, [H]	401.0
C-H	C=CO[C](C=C)CO + hydrogen atom, [H]	356.9
C-C	C=C[CH]OC=C + [CH2]O	301.2
C-O	C=C[O] + C=C[CH]CO	226.7

Cc1scnc1CN

bond	radicals formed	bond dissociation enthalpy (kJ/mol)
C-H	Cc1s[c]nc1CN + hydrogen atom, [H]	459.8
C-C	methyl radical, [CH3] + NCc1[c]scn1	451.8
N-H	Cc1scnc1C[NH] + hydrogen atom, [H]	416.6
C-C	Cc1[c]ncs1 + [CH2]N	409.0
C-H	[CH2]c1scnc1CN + hydrogen atom, [H]	363.6
C-H	Cc1scnc1[CH]N + hydrogen atom, [H]	330.8
C-N	[CH2]c1ncsc1C + amino radical, [NH2]	305.8

CC(=O)NC(C)(N)O

bond	radicals formed	bond dissociation enthalpy (kJ/mol)
O-H	CC(=O)NC(C)(N)[O] + hydrogen atom, [H]	463.6
N-H	CC(=O)[N]C(C)(N)O + hydrogen atom, [H]	461.1
N-H	CC(=O)NC(C)([NH])O + hydrogen atom, [H]	436.2
C-H	[CH2]C(N)(O)NC(C)=O + hydrogen atom, [H]	435.4
C-N	CC([NH])=O + C[C](N)O	415.1
C-O	C[C](N)NC(C)=O + hydroxyl radical, [OH]	415.1
C-N	acetyl radical, C[C]=O + CC([NH])(N)O	415.1
C-H	[CH2]C(=O)NC(C)(N)O + hydrogen atom, [H]	412.2
C-C	methyl radical, [CH3] + CC(N)(O)N[C]=O	375.3
C-N	C[C](O)NC(C)=O + amino radical, [NH2]	365.8
C-C	CC(=O)N[C](N)O + methyl radical, [CH3]	358.7

CC(=O)OCC(=O)CN

bond	radicals formed	bond dissociation enthalpy (kJ/mol)
N-H	CC(=O)OCC(=O)C[NH] + hydrogen atom, [H]	420.9
C-O	acetyl radical, C[C]=O + NCC(=O)C[O]	415.2
C-H	[CH2]C(=O)OCC(=O)CN + hydrogen atom, [H]	413.1
C-C	methyl radical, [CH3] + NCC(=O)CO[C]=O	403.3
C-H	CC(=O)O[CH]C(=O)CN + hydrogen atom, [H]	375.3
C-O	CC([O])=O + [CH2]C(=O)CN	340.6
C-C	[CH2]OC(C)=O + NC[C]=O	340.2
C-N	[CH2]C(=O)COC(C)=O + amino radical, [NH2]	337.6
C-C	CC(=O)OC[C]=O + [CH2]N	326.0
C-H	CC(=O)OCC(=O)[CH]N + hydrogen atom, [H]	318.3

Cc1cccc(Br)c1

bond	radicals formed	bond dissociation enthalpy (kJ/mol)
C-H	Cc1cc[c]c(Br)c1 + hydrogen atom, [H]	478.4
C-H	Cc1[c]c(Br)ccc1 + hydrogen atom, [H]	476.4
C-H	Cc1[c]ccc(Br)c1 + hydrogen atom, [H]	473.4
C-H	Cc1c[c]cc(Br)c1 + hydrogen atom, [H]	471.2
C-C	methyl radical, [CH3] + Brc1c[c]ccc1	433.0
C-H	[CH2]c1cccc(Br)c1 + hydrogen atom, [H]	375.7
C-Br	Cc1c[c]ccc1 + bromine atom, [Br]	343.8

CC(=O)NCC=NCN

bond	radicals formed	bond dissociation enthalpy (kJ/mol)
N-H	CC(=O)[N]CC=NCN + hydrogen atom, [H]	464.0
N-H	CC(=O)NCC=NC[NH] + hydrogen atom, [H]	425.1
C-H	CC(=O)NC[C]=NCN + hydrogen atom, [H]	413.3
C-N	acetyl radical, C[C]=O + [NH]CC=NCN	413.2
C-H	[CH2]C(=O)NCC=NCN + hydrogen atom, [H]	411.9
C-C	methyl radical, [CH3] + NCN=CCN[C]=O	371.5
C-N	CC([NH])=O + [CH2]C=NCN	361.3
C-C	[CH2]NC(C)=O + [CH]=NCN	357.1
C-H	CC(=O)N[CH]C=NCN + hydrogen atom, [H]	332.7
C-H	CC(=O)NCC=N[CH]N + hydrogen atom, [H]	330.9
C-N	[CH2]N=CCNC(C)=O + amino radical, [NH2]	324.2
C-N	CC(=O)NCC=[N] + [CH2]N	307.0